**Computed reaction enthalpies from bond strengths (gas phase, 298.15 K, bond dissociation enthalpies in kcal/mol, ±0.6 kcal/mol)**

O=C(CB(O)O)c1ccc([N+](=O)[O-])cc1 + O -> O=C(O)c1ccc([N+](=O)[O-])cc1 + CB(O)O: ΔH -5.0 kcal/mol
  broken: C-C in O=C(CB(O)O)c1ccc([N+](=O)[O-])cc1 85.5, O-H in O 118.6
  formed: C-O in O=C(O)c1ccc([N+](=O)[O-])cc1 110.3, C-H in CB(O)O 98.8

O=C(CC(F)F)c1ccc(C(F)(F)F)cc1 + F -> O=C(CC(F)(F)F)c1ccc(C(F)(F)F)cc1 + [H][H]: ΔH 8.7 kcal/mol
  broken: C-H in O=C(CC(F)F)c1ccc(C(F)(F)F)cc1 102.7, F-H in F 136.3
  formed: C-F in O=C(CC(F)(F)F)c1ccc(C(F)(F)F)cc1 126.2, H-H in [H][H] 104.1

O=C(CC(F)F)c1ccc(F)cc1 + ClCl -> Cl + O=C(c1ccc(F)cc1)C(Cl)C(F)F: ΔH -24.1 kcal/mol
  broken: H-C in O=C(CC(F)F)c1ccc(F)cc1 96.3, Cl-Cl in ClCl 57.8
  formed: H-Cl in Cl 103.0, C-Cl in O=C(c1ccc(F)cc1)C(Cl)C(F)F 75.2